**Bond dissociation enthalpies, calculated (isolated molecules, 298.15 K, from a machine-learned potential, ±0.5 kcal/mol)**

CC(C)CS(=O)(=O)NCCl:

{"bond": "N-S", "radicals_formed": "CC(C)C[S](=O)=O + [NH]CCl", "bond_dissociation_enthalpy_kcal_per_mol": 74.3}
{"bond": "C-S", "radicals_formed": "[CH2]C(C)C + O=[S](=O)NCCl", "bond_dissociation_enthalpy_kcal_per_mol": 76.2}
{"bond": "C-Cl", "radicals_formed": "[CH2]NS(=O)(=O)CC(C)C + chlorine atom, [Cl]", "bond_dissociation_enthalpy_kcal_per_mol": 81.2}
{"bond": "C-C", "radicals_formed": "methyl radical, [CH3] + C[CH]CS(=O)(=O)NCCl", "bond_dissociation_enthalpy_kcal_per_mol": 86.4}
{"bond": "C-N", "radicals_formed": "CC(C)CS([NH])(=O)=O + [CH2]Cl", "bond_dissociation_enthalpy_kcal_per_mol": 88.5}
{"bond": "C-C", "radicals_formed": "isopropyl radical, C[CH]C + [CH2]S(=O)(=O)NCCl", "bond_dissociation_enthalpy_kcal_per_mol": 90.7}
{"bond": "C-H", "radicals_formed": "C[C](C)CS(=O)(=O)NCCl + hydrogen atom, [H]", "bond_dissociation_enthalpy_kcal_per_mol": 95.1}
{"bond": "C-H", "radicals_formed": "CC(C)CS(=O)(=O)N[CH]Cl + hydrogen atom, [H]", "bond_dissociation_enthalpy_kcal_per_mol": 96.6}
{"bond": "C-H", "radicals_formed": "CC(C)[CH]S(=O)(=O)NCCl + hydrogen atom, [H]", "bond_dissociation_enthalpy_kcal_per_mol": 99.3}
{"bond": "C-H", "radicals_formed": "[CH2]C(C)CS(=O)(=O)NCCl + hydrogen atom, [H]", "bond_dissociation_enthalpy_kcal_per_mol": 102.2}
{"bond": "N-H", "radicals_formed": "CC(C)CS(=O)(=O)[N]CCl + hydrogen atom, [H]", "bond_dissociation_enthalpy_kcal_per_mol": 104.9}

CC(C)CS(=O)(=O)NCO:

{"bond": "N-S", "radicals_formed": "CC(C)C[S](=O)=O + [NH]CO", "bond_dissociation_enthalpy_kcal_per_mol": 75.9}
{"bond": "C-S", "radicals_formed": "[CH2]C(C)C + O=[S](=O)NCO", "bond_dissociation_enthalpy_kcal_per_mol": 77.2}
{"bond": "C-C", "radicals_formed": "methyl radical, [CH3] + C[CH]CS(=O)(=O)NCO", "bond_dissociation_enthalpy_kcal_per_mol": 87.2}
{"bond": "C-C", "radicals_formed": "isopropyl radical, C[CH]C + [CH2]S(=O)(=O)NCO", "bond_dissociation_enthalpy_kcal_per_mol": 90.7}
{"bond": "C-N", "radicals_formed": "CC(C)CS([NH])(=O)=O + [CH2]O", "bond_dissociation_enthalpy_kcal_per_mol": 91.7}
{"bond": "C-H", "radicals_formed": "C[C](C)CS(=O)(=O)NCO + hydrogen atom, [H]", "bond_dissociation_enthalpy_kcal_per_mol": 94.8}
{"bond": "C-O", "radicals_formed": "[CH2]NS(=O)(=O)CC(C)C + hydroxyl radical, [OH]", "bond_dissociation_enthalpy_kcal_per_mol": 95.9}
{"bond": "C-H", "radicals_formed": "CC(C)CS(=O)(=O)N[CH]O + hydrogen atom, [H]", "bond_dissociation_enthalpy_kcal_per_mol": 97.2}
{"bond": "C-H", "radicals_formed": "CC(C)[CH]S(=O)(=O)NCO + hydrogen atom, [H]", "bond_dissociation_enthalpy_kcal_per_mol": 100.1}
{"bond": "C-H", "radicals_formed": "[CH2]C(C)CS(=O)(=O)NCO + hydrogen atom, [H]", "bond_dissociation_enthalpy_kcal_per_mol": 102.1}
{"bond": "N-H", "radicals_formed": "CC(C)CS(=O)(=O)[N]CO + hydrogen atom, [H]", "bond_dissociation_enthalpy_kcal_per_mol": 105.0}
{"bond": "O-H", "radicals_formed": "CC(C)CS(=O)(=O)NC[O] + hydrogen atom, [H]", "bond_dissociation_enthalpy_kcal_per_mol": 108.1}

CC(C)CS(=O)(=O)NCS:

{"bond": "C-S", "radicals_formed": "[CH2]NS(=O)(=O)CC(C)C + sulfanyl radical, [SH]", "bond_dissociation_enthalpy_kcal_per_mol": 70.2}
{"bond": "N-S", "radicals_formed": "CC(C)C[S](=O)=O + [NH]CS", "bond_dissociation_enthalpy_kcal_per_mol": 73.0}
{"bond": "C-S", "radicals_formed": "[CH2]C(C)C + O=[S](=O)NCS", "bond_dissociation_enthalpy_kcal_per_mol": 75.8}
{"bond": "C-N", "radicals_formed": "CC(C)CS([NH])(=O)=O + [CH2]S", "bond_dissociation_enthalpy_kcal_per_mol": 82.4}
{"bond": "C-C", "radicals_formed": "methyl radical, [CH3] + C[CH]CS(=O)(=O)NCS", "bond_dissociation_enthalpy_kcal_per_mol": 86.9}
{"bond": "S-H", "radicals_formed": "CC(C)CS(=O)(=O)NC[S] + hydrogen atom, [H]", "bond_dissociation_enthalpy_kcal_per_mol": 88.7}
{"bond": "C-C", "radicals_formed": "isopropyl radical, C[CH]C + [CH2]S(=O)(=O)NCS", "bond_dissociation_enthalpy_kcal_per_mol": 90.4}
{"bond": "C-H", "radicals_formed": "CC(C)CS(=O)(=O)N[CH]S + hydrogen atom, [H]", "bond_dissociation_enthalpy_kcal_per_mol": 93.2}
{"bond": "C-H", "radicals_formed": "C[C](C)CS(=O)(=O)NCS + hydrogen atom, [H]", "bond_dissociation_enthalpy_kcal_per_mol": 96.4}
{"bond": "N-H", "radicals_formed": "CC(C)CS(=O)(=O)[N]CS + hydrogen atom, [H]", "bond_dissociation_enthalpy_kcal_per_mol": 100.1}
{"bond": "C-H", "radicals_formed": "CC(C)[CH]S(=O)(=O)NCS + hydrogen atom, [H]", "bond_dissociation_enthalpy_kcal_per_mol": 100.5}
{"bond": "C-H", "radicals_formed": "[CH2]C(C)CS(=O)(=O)NCS + hydrogen atom, [H]", "bond_dissociation_enthalpy_kcal_per_mol": 102.1}

CC(C)CS(=O)(=O)NCS(C)(=O)=O:

{"bond": "C-S", "radicals_formed": "[CH2]NS(=O)(=O)CC(C)C + C[S](=O)=O", "bond_dissociation_enthalpy_kcal_per_mol": 67.2}
{"bond": "C-S", "radicals_formed": "CC(C)CS(=O)(=O)NC[S](=O)=O + methyl radical, [CH3]", "bond_dissociation_enthalpy_kcal_per_mol": 72.1}
{"bond": "N-S", "radicals_formed": "CC(C)C[S](=O)=O + CS(=O)(=O)C[NH]", "bond_dissociation_enthalpy_kcal_per_mol": 74.4}
{"bond": "C-S", "radicals_formed": "[CH2]C(C)C + CS(=O)(=O)CN[S](=O)=O", "bond_dissociation_enthalpy_kcal_per_mol": 77.0}
{"bond": "C-C", "radicals_formed": "methyl radical, [CH3] + C[CH]CS(=O)(=O)NCS(C)(=O)=O", "bond_dissociation_enthalpy_kcal_per_mol": 86.5}
{"bond": "C-C", "radicals_formed": "isopropyl radical, C[CH]C + [CH2]S(=O)(=O)NCS(C)(=O)=O", "bond_dissociation_enthalpy_kcal_per_mol": 90.7}
{"bond": "C-N", "radicals_formed": "CC(C)CS([NH])(=O)=O + [CH2]S(C)(=O)=O", "bond_dissociation_enthalpy_kcal_per_mol": 91.2}
{"bond": "C-H", "radicals_formed": "CC(C)CS(=O)(=O)N[CH]S(C)(=O)=O + hydrogen atom, [H]", "bond_dissociation_enthalpy_kcal_per_mol": 94.4}
{"bond": "C-H", "radicals_formed": "C[C](C)CS(=O)(=O)NCS(C)(=O)=O + hydrogen atom, [H]", "bond_dissociation_enthalpy_kcal_per_mol": 94.7}
{"bond": "C-H", "radicals_formed": "CC(C)[CH]S(=O)(=O)NCS(C)(=O)=O + hydrogen atom, [H]", "bond_dissociation_enthalpy_kcal_per_mol": 99.5}
{"bond": "C-H", "radicals_formed": "[CH2]C(C)CS(=O)(=O)NCS(C)(=O)=O + hydrogen atom, [H]", "bond_dissociation_enthalpy_kcal_per_mol": 102.2}
{"bond": "N-H", "radicals_formed": "CC(C)CS(=O)(=O)[N]CS(C)(=O)=O + hydrogen atom, [H]", "bond_dissociation_enthalpy_kcal_per_mol": 103.5}
{"bond": "C-H", "radicals_formed": "[CH2]S(=O)(=O)CNS(=O)(=O)CC(C)C + hydrogen atom, [H]", "bond_dissociation_enthalpy_kcal_per_mol": 104.8}